## Calculated deprotonation enthalpies (isolated molecules, 298.15 K, from a machine-learned potential, ±0.5 kcal/mol)

### OB(O)Cc1cnsc1

| ion formed | atom | deprotonation enthalpy (kcal/mol) |
| --- | --- | --- |
| [O-]B(O)Cc1cnsc1 | O | 348.9 |

### OB(O)Cc1ncns1

| ion formed | atom | deprotonation enthalpy (kcal/mol) |
| --- | --- | --- |
| [O-]B(O)Cc1ncns1 | O | 341.7 |

### OB(O)N1CCC1

| ion formed | atom | deprotonation enthalpy (kcal/mol) |
| --- | --- | --- |
| [O-]B(O)N1CCC1 | O | 362.2 |